**Calculated isomers (isolated molecules, 298.15 K)**

C12H17NO3 (±3 kJ/mol):

| isomer | relative enthalpy (kJ/mol) |
| --- | --- |
| COC(=O)[C@@H](O)Cc1ccc(N(C)C)cc1 | 0.0 |
| COC(=O)c1onc2c1CC[C@@H](C(C)C)C2 | 58.9 |

C4H7BrN2O2 (±1.7 kJ/mol):

| isomer | relative enthalpy (kJ/mol) |
| --- | --- |
| NC(=O)CC(=O)NCBr | 0.0 |
| O=CCNC(=O)NCBr | 74.4 |
| NC(=O)CNC(=O)CBr | 9.4 |

C6H11NS (±0.8 kJ/mol):

| isomer | relative enthalpy (kJ/mol) |
| --- | --- |
| C=C(/C=C\CN)SC | 9.1 |
| C=C(/C=C/CN)SC | 0.0 |

C10H11NO4 (±1 kJ/mol):

| isomer | relative enthalpy (kJ/mol) |
| --- | --- |
| COc1ccc(C/C(O)=C\[N+](=O)[O-])cc1 | 35.6 |
| COc1ccc(C/C(O)=C/[N+](=O)[O-])cc1 | 0.0 |